Distorted molecules: calculated positions (Å), relaxed positions (Å), forces (kcal/mol/Å, ±0.2) and work on the way back, half of force times distance (kcal/mol); atoms in the order of the SMILES, hydrogens last

# CC(=O)[C@@H]1COC(=O)[C@H]1F

atom  x (Å)   y (Å)   z (Å)   x0 (Å)  y0 (Å)  z0 (Å)  Fx (kcal/mol/Å)  Fy (kcal/mol/Å)  Fz (kcal/mol/Å)  work (kcal/mol)
C1    1.447   -0.683  -1.809  1.512   -0.747  -1.752  -5.2             -177.3           53.4             7.0
C2    1.125   -0.729  -0.363  1.136   -0.760  -0.299  35.4             -74.3            86.7             4.1
O3    1.551   -1.605  0.470   1.534   -1.597  0.480   -26.4            62.2             -71.6            0.1
C4    0.226   0.320   0.154   0.177   0.329   0.149   -8.4             45.5             -64.3            0.6
C5    0.145   0.589   1.581   0.132   0.551   1.656   -12.8            -63.2            69.9             3.9
O6    -1.156  1.068   1.922   -1.178  1.088   1.932   -13.1            -3.0             -9.5             0.1
C7    -2.003  0.765   0.919   -2.025  0.811   0.918   -36.1            56.9             -5.3             1.7
O8    -3.160  1.172   0.880   -3.159  1.168   0.876   55.7             -33.6            -0.3             0.1
C9    -1.189  0.065   -0.192  -1.278  -0.021  -0.123  -70.4            -108.4           121.3            12.0
F10   -1.758  0.246   -1.312  -1.688  0.282   -1.391  -15.5            40.8             -110.5           4.6
H11   2.145   -1.627  -1.970  2.080   -1.638  -1.999  -42.8            39.0             -3.6             1.2
H12   2.042   0.054   -1.906  2.109   0.142   -1.959  87.8             131.1            -30.0            9.5
H13   0.561   -0.656  -2.346  0.616   -0.678  -2.369  -30.4            2.2              -33.4            -0.5
H14   0.364   1.263   -0.402  0.387   1.262   -0.377  15.7             0.2              3.2              0.2
H15   0.804   1.278   1.969   0.861   1.275   2.005   36.5             36.6             9.8              1.2
H16   0.300   -0.347  2.195   0.259   -0.387  2.191   -1.0             17.1             -20.7            -0.3
H17   -1.524  -1.042  0.032   -1.479  -1.080  0.063   31.1             28.3             4.7              0.2

Sum of the work: 45.7 kcal/mol. Energy above the relaxed shape: 45.4 kcal/mol

# CC(C)(C)CC(=O)/C=C\O

atom  x (Å)   y (Å)   z (Å)   x0 (Å)  y0 (Å)  z0 (Å)  Fx (kcal/mol/Å)  Fy (kcal/mol/Å)  Fz (kcal/mol/Å)  work (kcal/mol)
C1    -0.589  1.409   1.423   -0.523  1.420   1.372   50.3             162.8            -121.6           5.7
C2    0.341   0.996   0.342   0.451   1.080   0.246   137.2            86.8             -76.8            14.9
C3    1.612   0.177   0.727   1.524   0.127   0.765   -103.9           -115.4           -16.1            7.2
C4    1.086   2.333   -0.255  1.117   2.364   -0.245  35.3             17.3             10.7             0.9
C5    -0.220  0.552   -0.950  -0.299  0.462   -0.955  -79.1            -40.8            -54.9            5.1
C6    -0.858  -0.790  -0.658  -0.984  -0.842  -0.641  -117.5           -32.2            20.9             8.4
O7    -2.149  -0.967  -0.098  -2.110  -0.837  -0.122  100.0            19.3             -35.7            3.6
C8    -0.234  -1.979  -0.961  -0.309  -2.087  -0.943  -2.2             -100.7           -7.4             5.5
C9    -0.890  -3.278  -0.720  -0.903  -3.272  -0.658  -25.0            83.1             34.8             1.5
O10   -2.041  -3.488  -0.129  -2.095  -3.395  -0.101  6.9              73.9             -9.1             3.1
H11   -1.270  2.222   0.899   -1.295  2.106   1.022   22.7             -38.2            31.0             3.8
H12   0.023   1.905   2.094   0.014   1.898   2.193   13.2             13.5             47.2             2.2
H13   -1.069  0.637   1.626   -1.019  0.531   1.757   -107.8           -146.8           69.7             9.7
H14   2.321   -0.173  -0.059  2.234   -0.135  -0.023  -20.0            15.4             8.4              1.3
H15   2.078   0.585   1.519   2.081   0.598   1.576   41.1             36.4             58.9             2.0
H16   1.065   -0.843  1.183   1.090   -0.796  1.151   44.0             46.7             -22.3            2.0
H17   0.368   3.065   -0.667  0.375   3.071   -0.617  5.8              -6.5             7.5              0.2
H18   1.900   2.182   -1.049  1.824   2.156   -1.050  -36.0            -14.2            14.4             1.5
H19   1.771   2.839   0.484   1.663   2.844   0.568   -27.8            -5.9             -0.2             1.5
H20   -1.135  1.267   -1.265  -1.066  1.163   -1.286  50.5             -33.4            11.0             3.4
H21   0.494   0.317   -1.890  0.412   0.311   -1.770  -29.5            24.8             56.4             4.5
H22   0.751   -2.143  -1.429  0.667   -2.082  -1.401  -12.9            16.8             6.9              1.2
H23   -0.493  -4.208  -0.827  -0.427  -4.219  -0.874  49.9             -49.6            -28.0            2.6
H24   -2.323  -2.393  0.028   -2.416  -2.466  0.037   4.8              -13.0            -5.8             0.2

Sum of the work: 91.8 kcal/mol. Energy above the relaxed shape: 97.8 kcal/mol